Computed proton affinities (gas phase, 298.15 K, ±2 kJ/mol)

CS(=O)COC(=S)CCO

ion formed,atom,proton affinity (kJ/mol)
CS(=[OH+])COC(=S)CCO,O,895
CS(=O)COC(=[SH+])CCO,S,860

CS(=O)COC(=S)Cc1ccc(C(F)(F)F)cc1

ion formed,atom,proton affinity (kJ/mol)
CS(=[OH+])COC(=S)Cc1ccc(C(F)(F)F)cc1,O,889
CS(=O)COC(=[SH+])Cc1ccc(C(F)(F)F)cc1,S,861

CSCC(=S)OCBr

ion formed,atom,proton affinity (kJ/mol)
CSCC(=[SH+])OCBr,S,831
C[SH+]CC(=S)OCBr,S,830
CSCC(=S)[OH+]CBr,O,717

CSCOC(=S)CB(O)O

ion formed,atom,proton affinity (kJ/mol)
CSCOC(=[SH+])CB(O)O,S,869
C[SH+]COC(=S)CB(O)O,S,845
CSC[OH+]C(=S)CB(O)O,O,799
CSCOC(=S)CB(O)[OH2+],O,792

CSCOC(=S)CC#N

ion formed,atom,proton affinity (kJ/mol)
CSCOC(=[SH+])CC#N,S,824
C[SH+]COC(=S)CC#N,S,801
CSCOC(=S)CC#[NH+],N,785

CSCOC(=S)CCC(C)=O

ion formed,atom,proton affinity (kJ/mol)
CSCOC(=[SH+])CCC(C)=O,S,888
C[SH+]COC(=S)CCC(C)=O,S,863
CSCOC(=S)CCC(C)=[OH+],O,855